# Computed bonds broken and formed (gas phase, 298.15 K, bond dissociation enthalpies in kJ/mol, ±2 kJ/mol)

O=C(F)COC(F)(F)F + methane, C -> CC(=O)F + COC(F)(F)F
Broken: C-C in O=C(F)COC(F)(F)F 380.2, C-H in methane, C 438.0
Formed: C-C in CC(=O)F 408.5, C-H in COC(F)(F)F 421.7
ΔH = 818.2 - 830.2 = -12.0 kJ/mol

O=C(F)Cc1ccccc1 + hydrogen chloride, Cl -> chlorobenzene, Clc1ccccc1 + CC(=O)F
Broken: C-C in O=C(F)Cc1ccccc1 408.2, Cl-H in hydrogen chloride, Cl 431.1
Formed: C-Cl in chlorobenzene, Clc1ccccc1 405.4, C-H in CC(=O)F 412.9
ΔH = 839.3 - 818.3 = 21.0 kJ/mol